**Computed bond strengths (gas phase, 298.15 K, ±0.5 kcal/mol)**

C=Cc1cc(C=O)nc(Cl)n1:

bond	radicals formed	bond dissociation enthalpy (kcal/mol)
C-H	C=Cc1[c]c(C=O)nc(Cl)n1 + [H]	117.0
C-C	[CH]=C + O=Cc1c[c]nc(Cl)n1	114.6
C-H	[CH]=Cc1cc(C=O)nc(Cl)n1 + [H]	112.0
C-H	C=[C]c1cc(C=O)nc(Cl)n1 + [H]	107.0
C-H	C=Cc1cc([C]=O)nc(Cl)n1 + [H]	94.1
C-Cl	C=Cc1cc(C=O)n[c]n1 + [Cl]	93.4
C-C	C=Cc1c[c]nc(Cl)n1 + [CH]=O	92.5

CC(=O)N(C)CBr:

bond	radicals formed	bond dissociation enthalpy (kcal/mol)
C-H	[CH2]C(=O)N(C)CBr + [H]	99.1
C-H	CC(=O)N(C)[CH]Br + [H]	96.5
C-H	[CH2]N(CBr)C(C)=O + [H]	95.1
C-N	C[C]=O + C[N]CBr	92.4
C-N	CC(=O)[N]CBr + [CH3]	91.7
C-N	C[N]C(C)=O + [CH2]Br	91.7
C-C	[CH3] + CN([C]=O)CBr	88.2
C-Br	[CH2]N(C)C(C)=O + [Br]	64.7

OCCC=Cc1cccc(Br)c1:

bond	radicals formed	bond dissociation enthalpy (kcal/mol)
C-C	[CH]=CCCO + Brc1c[c]ccc1	116.9
C-H	OCCC=Cc1cc[c]c(Br)c1 + [H]	114.6
C-H	OCCC=Cc1[c]c(Br)ccc1 + [H]	113.2
C-H	OCCC=Cc1c[c]cc(Br)c1 + [H]	112.8
C-H	OCCC=Cc1[c]ccc(Br)c1 + [H]	112.7
C-H	OCC[C]=Cc1cccc(Br)c1 + [H]	108.0
O-H	[O]CCC=Cc1cccc(Br)c1 + [H]	106.0
C-H	OCCC=[C]c1cccc(Br)c1 + [H]	104.5
C-C	[CH2]CO + [CH]=Cc1cccc(Br)c1	102.4
C-O	[OH] + [CH2]CC=Cc1cccc(Br)c1	95.8
C-H	O[CH]CC=Cc1cccc(Br)c1 + [H]	95.0
C-H	OC[CH]C=Cc1cccc(Br)c1 + [H]	83.5
C-Br	OCCC=Cc1c[c]ccc1 + [Br]	82.1
C-C	[CH2]O + [CH2]C=Cc1cccc(Br)c1	68.6

O=[N+]([O-])CC1CCCC1:

bond	radicals formed	bond dissociation enthalpy (kcal/mol)
C-H	O=[N+]([O-])CC1[CH]CCC1 + [H]	97.3
C-H	O=[N+]([O-])[CH]C1CCCC1 + [H]	96.4
C-H	O=[N+]([O-])CC1C[CH]CC1 + [H]	96.4
C-H	O=[N+]([O-])C[C]1CCCC1 + [H]	94.2
C-C	[CH2][N+](=O)[O-] + [CH]1CCCC1	87.7
C-N	O=[N+][O-] + [CH2]C1CCCC1	62.4

COC(=O)CCC(C)S:

bond	radicals formed	bond dissociation enthalpy (kcal/mol)
C-H	[CH2]C(S)CCC(=O)OC + [H]	101.3
C-O	C[O] + CC(S)CC[C]=O	100.7
C-H	[CH2]OC(=O)CCC(C)S + [H]	99.4
C-H	COC(=O)C[CH]C(C)S + [H]	99.0
C-C	CO[C]=O + [CH2]CC(C)S	94.8
C-H	COC(=O)[CH]CC(C)S + [H]	94.8
C-H	COC(=O)CC[C](C)S + [H]	94.1
C-O	[CH3] + CC(S)CCC([O])=O	88.1
S-H	COC(=O)CCC(C)[S] + [H]	87.6
C-C	[CH2]C(=O)OC + [CH2]C(C)S	86.0
C-C	COC(=O)CC[CH]S + [CH3]	84.6
C-C	[CH2]CC(=O)OC + C[CH]S	84.4
C-S	C[CH]CCC(=O)OC + [SH]	75.1

C=CC1CC(Cc2ccccc2)OC1=O:

bond	radicals formed	bond dissociation enthalpy (kcal/mol)
C-H	C=CC1CC(Cc2cc[c]cc2)OC1=O + [H]	113.0
C-H	C=CC1CC(Cc2c[c]ccc2)OC1=O + [H]	112.9
C-H	C=CC1CC(Cc2[c]cccc2)OC1=O + [H]	112.3
C-H	[CH]=CC1CC(Cc2ccccc2)OC1=O + [H]	110.8
C-H	C=[C]C1CC(Cc2ccccc2)OC1=O + [H]	109.4
C-C	[CH2]C1CC(C=C)C(=O)O1 + [c]1ccccc1	105.2
C-H	C=CC1[CH]C(Cc2ccccc2)OC1=O + [H]	99.4
C-H	C=CC1C[C](Cc2ccccc2)OC1=O + [H]	96.7
C-C	[CH]=C + O=C1[CH]CC(Cc2ccccc2)O1	95.3
C-H	C=CC1CC([CH]c2ccccc2)OC1=O + [H]	91.8
C-H	C=C[C]1CC(Cc2ccccc2)OC1=O + [H]	79.6
C-C	C=CC1C[CH]OC1=O + [CH2]c1ccccc1	79.0